Reaction enthalpies from bond strengths, computed (isolated molecules, 298.15 K, bond dissociation enthalpies in kJ/mol, ±2 kJ/mol):

C#CC=CCCN + BrBr → Br + C#CC=CC(Br)CN: ΔH -54 kJ/mol
  broken: H-C in C#CC=CCCN 348, Br-Br in BrBr 192
  formed: H-Br in Br 365, C-Br in C#CC=CC(Br)CN 229